# Calculated bonds broken and formed (isolated molecules, 298.15 K, bond dissociation enthalpies in kJ/mol, ±2 kJ/mol)

OCc1ncccc1C(F)(F)F + hydrogen peroxide (OO) → water (O) + OC(O)c1ncccc1C(F)(F)F: ΔH -292.1 kJ/mol
  broken: H-C in OCc1ncccc1C(F)(F)F 328.8, O-O in hydrogen peroxide (OO) 209.5
  formed: H-O in water (O) 496.4, C-O in OC(O)c1ncccc1C(F)(F)F 334.0

Oc1cccnc1C(F)(F)F + hydrogen ([H][H]) → 2-trifluoromethylpyridine (FC(F)(F)c1ccccn1) + water (O): ΔH -72.0 kJ/mol
  broken: C-O in Oc1cccnc1C(F)(F)F 467.8, H-H in hydrogen ([H][H]) 435.4
  formed: C-H in 2-trifluoromethylpyridine (FC(F)(F)c1ccccn1) 478.8, O-H in water (O) 496.4